Computed effects of one substituent (gas phase, 298.15 K, ±1.8 kJ/mol):

Bond dissociation enthalpy:

substituent,molecule,product,bond dissociation enthalpy (kJ/mol)
bromo,O=C(Br)CBr,O=[C]CBr + [Br],275.5
methylsulfonyl,CS(=O)(=O)CC(=O)Br,CS(=O)(=O)C[C]=O + [Br],283.1
methylsulfinyl,CS(=O)CC(=O)Br,CS(=O)C[C]=O + [Br],283.1
acetyl,CC(=O)CC(=O)Br,CC(=O)C[C]=O + [Br],284.7
cyano,N#CCC(=O)Br,N#CC[C]=O + [Br],284.9
carboxy,O=C(O)CC(=O)Br,O=[C]CC(=O)O + [Br],285.3
methoxycarbonyl,COC(=O)CC(=O)Br,COC(=O)C[C]=O + [Br],286.4
methylthio,CSCC(=O)Br,CSC[C]=O + [Br],287.1
trifluoromethoxy,O=C(Br)COC(F)(F)F,O=[C]COC(F)(F)F + [Br],287.9
ethynyl,C#CCC(=O)Br,C#CC[C]=O + [Br],288.0
4-nitrophenyl,O=C(Br)Cc1ccc([N+](=O)[O-])cc1,O=[C]Cc1ccc([N+](=O)[O-])cc1 + [Br],288.4
difluoromethyl,O=C(Br)CC(F)F,O=[C]CC(F)F + [Br],288.4
4-cyanophenyl,N#Cc1ccc(CC(=O)Br)cc1,N#Cc1ccc(C[C]=O)cc1 + [Br],288.8
2-thienyl,O=C(Br)Cc1cccs1,O=[C]Cc1cccs1 + [Br],289.2
propynyl,CC#CCC(=O)Br,CC#CC[C]=O + [Br],289.3
fluoromethyl,O=C(Br)CCF,O=[C]CCF + [Br],289.4
silyl,O=C(Br)C[SiH3],O=[C]C[SiH3] + [Br],289.7
isopropenyl,C=C(C)CC(=O)Br,C=C(C)C[C]=O + [Br],289.9
H,CC(=O)Br,C[C]=O + [Br],290.0
oxiranyl,O=C(Br)CC1CO1,O=[C]CC1CO1 + [Br],290.1
vinyl,C=CCC(=O)Br,C=CC[C]=O + [Br],290.2
acetoxy,CC(=O)OCC(=O)Br,CC(=O)OC[C]=O + [Br],290.2
phenoxy,O=C(Br)COc1ccccc1,O=[C]COc1ccccc1 + [Br],290.2
tert-butyl,CC(C)(C)CC(=O)Br,CC(C)(C)C[C]=O + [Br],290.3
4-chlorophenyl,O=C(Br)Cc1ccc(Cl)cc1,O=[C]Cc1ccc(Cl)cc1 + [Br],290.3
4-fluorophenyl,O=C(Br)Cc1ccc(F)cc1,O=[C]Cc1ccc(F)cc1 + [Br],290.7
dimethylphosphino,CP(C)CC(=O)Br,CP(C)C[C]=O + [Br],290.8
2-furyl,O=C(Br)Cc1ccco1,O=[C]Cc1ccco1 + [Br],290.8
hydroxymethyl,O=C(Br)CCO,O=[C]CCO + [Br],291.2
4-methylphenyl,Cc1ccc(CC(=O)Br)cc1,Cc1ccc(C[C]=O)cc1 + [Br],291.3
amino,NCC(=O)Br,NC[C]=O + [Br],291.7
4-methoxyphenyl,COc1ccc(CC(=O)Br)cc1,COc1ccc(C[C]=O)cc1 + [Br],291.7
hydroxy,O=C(Br)CO,O=[C]CO + [Br],291.8
methoxymethyl,COCCC(=O)Br,COCC[C]=O + [Br],292.0
isopropyl,CC(C)CC(=O)Br,CC(C)C[C]=O + [Br],292.1
methyl,CCC(=O)Br,CC[C]=O + [Br],292.5
ethyl,CCCC(=O)Br,CCC[C]=O + [Br],292.5
trimethylsilyl,C[Si](C)(C)CC(=O)Br,C[Si](C)(C)C[C]=O + [Br],292.6
2-hydroxyethyl,O=C(Br)CCCO,O=[C]CCCO + [Br],292.8
cyclobutyl,O=C(Br)CC1CCC1,O=[C]CC1CCC1 + [Br],292.8

Proton affinity:

substituent,molecule,product,proton affinity (kJ/mol)
trifluoromethyl,O=C(COO)CC(F)(F)F,OOCC(=[OH+])CC(F)(F)F,786.6
chloro,O=C(CCl)COO,OOCC(=[OH+])CCl,791.1
methylsulfonyl,CS(=O)(=O)CC(=O)COO,CS(=O)(=O)CC(=[OH+])COO,813.5
H,CC(=O)COO,CC(=[OH+])COO,820.1
vinyl,C=CCC(=O)COO,C=CCC(=[OH+])COO,829.4
isopropyl,CC(C)CC(=O)COO,CC(C)CC(=[OH+])COO,837.7
cyclopropyl,O=C(COO)CC1CC1,OOCC(=[OH+])CC1CC1,838.3
phenyl,O=C(COO)Cc1ccccc1,OOCC(=[OH+])Cc1ccccc1,842.1